**Effects of one substituent, calculated (gas phase, 298.15 K, ±2 kJ/mol)**

Bond dissociation enthalpy

substituent,molecule,product,bond dissociation enthalpy (kJ/mol)
dimethylamino,CN(C)c1ccc(N(C)C)s1,CN(C)c1[c]cc(N(C)C)s1 + [H],480
methoxy,COc1ccc(N(C)C)s1,COc1c[c]c(N(C)C)s1 + [H],482
amino,CN(C)c1ccc(N)s1,CN(C)c1[c]cc(N)s1 + [H],482
methylthio,CSc1ccc(N(C)C)s1,CSc1c[c]c(N(C)C)s1 + [H],482
cyclopropyl,CN(C)c1ccc(C2CC2)s1,CN(C)c1[c]cc(C2CC2)s1 + [H],483
aminomethyl,CN(C)c1ccc(CN)s1,CN(C)c1[c]cc(CN)s1 + [H],483
benzyl,CN(C)c1ccc(Cc2ccccc2)s1,CN(C)c1[c]cc(Cc2ccccc2)s1 + [H],483
bromo,CN(C)c1ccc(Br)s1,CN(C)c1[c]cc(Br)s1 + [H],483
acetyl,CC(=O)c1ccc(N(C)C)s1,CC(=O)c1c[c]c(N(C)C)s1 + [H],483
H,2-dimethylaminothiophene (CN(C)c1cccs1),CN(C)c1[c]ccs1 + [H],483
carbamoyl,CN(C)c1ccc(C(N)=O)s1,CN(C)c1[c]cc(C(N)=O)s1 + [H],484
phenyl,CN(C)c1ccc(-c2ccccc2)s1,CN(C)c1[c]cc(-c2ccccc2)s1 + [H],484
fluoro,CN(C)c1ccc(F)s1,CN(C)c1[c]cc(F)s1 + [H],484
hydroxymethyl,CN(C)c1ccc(CO)s1,CN(C)c1[c]cc(CO)s1 + [H],484
vinyl,C=Cc1ccc(N(C)C)s1,C=Cc1c[c]c(N(C)C)s1 + [H],484
methoxycarbonyl,COC(=O)c1ccc(N(C)C)s1,COC(=O)c1c[c]c(N(C)C)s1 + [H],484
ethynyl,C#Cc1ccc(N(C)C)s1,C#Cc1c[c]c(N(C)C)s1 + [H],485
methylsulfonyl,CN(C)c1ccc(S(C)(=O)=O)s1,CN(C)c1[c]cc(S(C)(=O)=O)s1 + [H],485
trifluoromethyl,CN(C)c1ccc(C(F)(F)F)s1,CN(C)c1[c]cc(C(F)(F)F)s1 + [H],487
cyano,CN(C)c1ccc(C#N)s1,CN(C)c1[c]cc(C#N)s1 + [H],487

substituent,molecule,product,bond dissociation enthalpy (kJ/mol)
vinyl,C=CCC(CC=O)c1ccc(F)cc1,C=C[CH]C(CC=O)c1ccc(F)cc1 + [H],359
isopropyl,CC(C)CC(CC=O)c1ccc(F)cc1,CC(C)[CH]C(CC=O)c1ccc(F)cc1 + [H],411
trifluoromethoxy,O=CCC(COC(F)(F)F)c1ccc(F)cc1,O=CCC([CH]OC(F)(F)F)c1ccc(F)cc1 + [H],414
2-oxopropyl,CC(=O)CCC(CC=O)c1ccc(F)cc1,CC(=O)C[CH]C(CC=O)c1ccc(F)cc1 + [H],415
aminomethyl,NCCC(CC=O)c1ccc(F)cc1,NC[CH]C(CC=O)c1ccc(F)cc1 + [H],417
H,CC(CC=O)c1ccc(F)cc1,[CH2]C(CC=O)c1ccc(F)cc1 + [H],424

Deprotonation enthalpy

substituent,molecule,product,deprotonation enthalpy (kJ/mol)
nitro,NC(=O)CSC[N+](=O)[O-],NC(=O)[CH-]SC[N+](=O)[O-],1456
cyano,N#CCSCC(N)=O,N#CCS[CH-]C(N)=O,1457
methylsulfonyl,CS(=O)(=O)CSCC(N)=O,CS(=O)(=O)CS[CH-]C(N)=O,1460
bromo,NC(=O)CSCBr,NC(=O)[CH-]SCBr,1475
hydroxymethyl,NC(=O)CSCCO,NC(=O)[CH-]SCCO,1479
trifluoromethyl,NC(=O)CSCC(F)(F)F,NC(=O)[CH-]SCC(F)(F)F,1481
chloro,NC(=O)CSCCl,NC(=O)[CH-]SCCl,1482
hydroxy,NC(=O)CSCO,NC(=O)[CH-]SCO,1482
formyl,NC(=O)CSCC=O,NC(=O)[CH-]SCC=O,1483
acetoxy,CC(=O)OCSCC(N)=O,CC(=O)OCS[CH-]C(N)=O,1490
methoxycarbonyl,COC(=O)CSCC(N)=O,COC(=O)CS[CH-]C(N)=O,1492
fluoro,NC(=O)CSCF,NC(=O)[CH-]SCF,1493
mercapto,NC(=O)CSCS,NC(=O)[CH-]SCS,1493
methylthio,CSCSCC(N)=O,CSCS[CH-]C(N)=O,1498
benzyl,NC(=O)CSCCc1ccccc1,NC(=O)[CH-]SCCc1ccccc1,1505
vinyl,C=CCSCC(N)=O,C=CCS[CH-]C(N)=O,1510
isopropyl,CC(C)CSCC(N)=O,CC(C)CS[CH-]C(N)=O,1511
methyl,CCSCC(N)=O,CCS[CH-]C(N)=O,1512
ethyl,CCCSCC(N)=O,CCCS[CH-]C(N)=O,1513
H,CSCC(N)=O,CS[CH-]C(N)=O,1518